# Reaction enthalpies from bond strengths, computed (gas phase, 298.15 K, bond dissociation enthalpies in kJ/mol, ±2 kJ/mol)

C#CCC1CCC(=O)N1 + Br → O=C1CCC(Br)N1 + C#CC; broken C-C in C#CCC1CCC(=O)N1 309, Br-H in Br 365; formed C-Br in O=C1CCC(Br)N1 281, C-H in C#CC 383; ΔH 674 - 664 = 10 kJ/mol

CC(=O)CC1CCC(=O)N1 + CCl → C + CC(=O)CC1CC(Cl)C(=O)N1; broken H-C in CC(=O)CC1CCC(=O)N1 400, C-Cl in CCl 350; formed H-C in C 438, C-Cl in CC(=O)CC1CC(Cl)C(=O)N1 325; ΔH 750 - 763 = -13 kJ/mol